Enthalpies of isomers of C8H17FSi, computed (isolated molecules, 298.15 K, ±0.2 kcal/mol):

isomer: enthalpy above the lowest of these (kcal/mol)
C[Si](C)(C)[C@H]1CCC[C@@H]1F: 0.0
C[Si](C)(C)[C@H]1CCC[C@H]1F: 0.2